# Computed tautomeric equilibria (isolated molecules, 298.15 K, from a machine-learned potential, ±1.9 kJ/mol)

tautomer A: tautomer B, ΔH (A to B) (kJ/mol), ΔG (A to B) (kJ/mol)
C#CCC=CC=CN: C#CCC=CCC=N, 15, 13
C=CC=CC(C)=O: C=CC=CC(=C)O, 42, 44
C=CC=CC=CC(C)=O: C=CC=CC=CC(=C)O, 42, 44
C=CC=CC=CNC(C)=O: C=CC=CC=CNC(=C)O, 102, 102
C=CC=CC=CNC(C)=O: C=CCC=CC=NC(=C)O, 113, 116
C=CC=CC=CNC(C)=O: C=C(O)N=CC=CC=CC, 84, 86
C=CC=CC=CNC(C)=O: C=CCC=CC=NC(C)=O, 52, 51